# Conformers of COC(=O)[C@@H]1CCC[C@@H](N(C)C)N1, computed (isolated molecules, atoms numbered as in the SMILES, hydrogens last, from a machine-learned potential, ±0.004 eV)

| conformer | shape | ΔE (eV) |
| --- | --- | --- |
| 1 | C1-O2-C3-O4 1°; O2-C3-C5-C6 -46°; C8-C9-N10-C11 52°; C3 on C5 axial; N10 on C9 equatorial | 0.000 |
| 2 | C1-O2-C3-O4 0°; O2-C3-C5-C6 161°; C8-C9-N10-C11 -75°; C3 on C5 axial; N10 on C9 equatorial | 0.013 |
| 3 | C1-O2-C3-O4 0°; O2-C3-C5-C6 -42°; C8-C9-N10-C11 -169°; C3 on C5 axial; N10 on C9 equatorial | 0.014 |
| 4 | C1-O2-C3-O4 0°; O2-C3-C5-C6 157°; C8-C9-N10-C11 -166°; C3 on C5 axial; N10 on C9 equatorial | 0.039 |